## Computed vibrations (isolated molecules, harmonic)

### CC(=O)NCC(=O)/N=C/c1ccc(Cl)cc1, C11H11ClN2O2

Vibrational wavenumbers, cm⁻¹: 18, 33, 39, 45, 49, 70, 110, 148, 176, 184, 190, 250, 289, 325, 349, 396, 418, 466, 470, 497, 548, 586, 630, 640, 642, 661, 723, 739, 840, 851, 857, 922, 971, 995, 998, 1012, 1017, 1034, 1035, 1062, 1117, 1120, 1149, 1189, 1196, 1237, 1256, 1275, 1314, 1329, 1381, 1403, 1416, 1438, 1481, 1485, 1497, 1530, 1552, 1613, 1643, 1670, 1740, 1759, 3045, 3059, 3064, 3074, 3144, 3151, 3183, 3205, 3218, 3219, 3633
Zero-point energy: 128.8 kcal/mol
Entropy at 298.15 K (vibrations below 60 cm^-1 counted as 60): 543.7 J/(mol K)
Rotational constants (GHz): 2.020, 0.123, 0.118

### C=Cc1ccc(N)c([C@H](O)c2ccc(C(C)=O)nc2)n1, C15H15N3O2

Vibrational wavenumbers, cm⁻¹: 21, 30, 39, 63, 69, 108, 134, 140, 143, 146, 190, 220, 245, 283, 315, 321, 340, 357, 394, 407, 440, 446, 481, 502, 531, 538, 562, 581, 597, 619, 632, 648, 656, 687, 733, 760, 782, 799, 849, 856, 863, 881, 942, 953, 961, 965, 970, 1012, 1012, 1042, 1046, 1076, 1089, 1107, 1112, 1146, 1163, 1198, 1231, 1244, 1268, 1278, 1310, 1315, 1325, 1330, 1342, 1347, 1400, 1431, 1446, 1455, 1465, 1467, 1474, 1516, 1517, 1612, 1622, 1637, 1640, 1672, 1686, 1755, 3005, 3058, 3130, 3152, 3158, 3169, 3171, 3176, 3182, 3200, 3221, 3256, 3549, 3622, 3652
Zero-point energy: 174.0 kcal/mol
Entropy at 298.15 K (vibrations below 60 cm^-1 counted as 60): 578.9 J/(mol K)
Rotational constants (GHz): 0.716, 0.168, 0.161

### CC(=O)CCC(=O)CCl, C6H9ClO2

Vibrational wavenumbers, cm⁻¹: 25, 48, 58, 93, 106, 164, 232, 280, 372, 418, 460, 481, 589, 659, 720, 764, 802, 876, 898, 957, 1000, 1032, 1076, 1143, 1201, 1212, 1225, 1257, 1286, 1380, 1400, 1411, 1448, 1462, 1469, 1474, 1486, 1768, 1775, 3045, 3052, 3064, 3093, 3095, 3117, 3121, 3166, 3179
Zero-point energy: 89.3 kcal/mol
Entropy at 298.15 K (vibrations below 60 cm^-1 counted as 60): 431.1 J/(mol K)
Rotational constants (GHz): 3.075, 0.650, 0.639

### CO/C=C/[C@H](O)c1ccc([N+](=O)[O-])cc1, C10H11NO4

Vibrational wavenumbers, cm⁻¹: 20, 41, 56, 66, 96, 161, 176, 231, 257, 274, 281, 305, 326, 346, 396, 418, 462, 507, 521, 546, 637, 641, 681, 711, 767, 815, 843, 853, 872, 886, 974, 981, 988, 1003, 1035, 1064, 1121, 1134, 1140, 1184, 1194, 1199, 1204, 1242, 1253, 1287, 1326, 1339, 1355, 1385, 1387, 1419, 1440, 1478, 1504, 1516, 1534, 1583, 1651, 1656, 1700, 2992, 3028, 3098, 3168, 3184, 3185, 3197, 3225, 3235, 3237, 3843
Zero-point energy: 127.0 kcal/mol
Entropy at 298.15 K (vibrations below 60 cm^-1 counted as 60): 499.5 J/(mol K)
Rotational constants (GHz): 1.294, 0.251, 0.225